Geometry and vibrations, computed (isolated molecules, Å, at the energy minimum)

C=C[C@H]1C(=O)OC[C@H]1c1ccc(C(F)(F)F)cc1, C13H11F3O2:

Vibrational wavenumbers, cm⁻¹: 8, 35, 43, 54, 70, 118, 131, 180, 212, 231, 258, 277, 310, 388, 391, 408, 416, 460, 521, 535, 575, 584, 607, 616, 642, 686, 719, 740, 766, 801, 807, 855, 866, 881, 947, 957, 980, 986, 999, 1012, 1014, 1038, 1070, 1087, 1096, 1135, 1154, 1179, 1206, 1207, 1210, 1215, 1232, 1250, 1271, 1314, 1330, 1333, 1348, 1360, 1384, 1401, 1455, 1468, 1527, 1562, 1628, 1669, 1697, 1853, 3033, 3060, 3092, 3134, 3146, 3171, 3182, 3189, 3210, 3212, 3242
Zero-point energy: 571 kJ/mol
Entropy at 298.15 K (vibrations below 60 cm^-1 counted as 60): 529.2 J/(mol K)
Rotational constants (GHz): 0.848, 0.212, 0.201

29
C=C[C@H]1C(=O)OC[C@H]1c1ccc(C(F)(F)F)cc1
C -1.56 1.59 1.13
H 1.67 2.59 1.16
C -1.27 -1.45 -3.04
C -0.47 2.43 1.25
C 0.08 -1.73 0.29
C 1.01 0.59 0.78
F 0.37 4.44 2.14
H -0.81 -2.27 0.61
F -1.76 4.11 2.27
C 0.34 -1.94 -1.21
H -2.56 1.97 1.28
F -0.86 4.58 0.38
O 2.39 -2.12 -0.07
O 2.54 -1.57 -2.23
C -1.37 0.25 0.83
H 0.10 -2.98 -1.46
C 0.82 1.94 1.07
H -0.10 0.02 -2.12
H 1.65 -1.94 1.83
C -0.68 3.89 1.51
H -2.22 -0.41 0.74
H -1.76 -0.76 -3.72
C 1.34 -2.37 0.88
C -0.36 -1.03 -2.17
C -0.08 -0.27 0.65
H 2.02 0.22 0.64
C 1.86 -1.84 -1.29
H -1.54 -2.50 -3.11
H 1.22 -3.45 0.99

C=C[C@H]1C(=O)OC[C@@H]1c1ccc(C(F)(F)F)cc1, C13H11F3O2:

Vibrational wavenumbers, cm⁻¹: 5, 36, 40, 64, 95, 118, 126, 184, 186, 221, 244, 271, 295, 394, 408, 415, 423, 446, 519, 546, 584, 588, 609, 617, 626, 647, 687, 721, 759, 781, 852, 858, 859, 906, 942, 948, 977, 992, 1002, 1025, 1036, 1055, 1076, 1090, 1094, 1126, 1161, 1180, 1188, 1208, 1209, 1231, 1238, 1252, 1291, 1320, 1328, 1342, 1357, 1360, 1380, 1413, 1457, 1461, 1529, 1561, 1630, 1670, 1696, 1852, 3006, 3050, 3060, 3140, 3154, 3175, 3178, 3178, 3204, 3218, 3245
Zero-point energy: 571 kJ/mol
Entropy at 298.15 K (vibrations below 60 cm^-1 counted as 60): 528.7 J/(mol K)
Rotational constants (GHz): 1.091, 0.178, 0.169

29
C=C[C@H]1C(=O)OC[C@@H]1c1ccc(C(F)(F)F)cc1
H 2.78 1.54 2.54
F 0.63 -2.35 -4.27
C -0.56 -1.32 -2.53
O -0.99 0.62 3.53
H -1.13 0.58 -3.36
C 0.87 0.60 2.08
O 0.98 1.09 4.47
C -0.14 -1.35 -0.16
H 0.02 -3.07 -1.43
F -1.26 -3.21 -3.74
C -0.60 -2.05 -3.84
C 0.35 0.81 3.50
C 2.16 2.20 0.65
H -1.02 1.75 -1.19
H -0.57 1.80 1.06
H 1.43 2.17 -0.15
F -1.19 -1.33 -4.80
C -0.21 -2.01 -1.38
H -2.44 0.69 2.08
C -0.79 0.69 -1.24
H 3.02 2.83 0.50
C 2.02 1.49 1.77
C -1.46 0.24 2.23
C -0.40 0.74 1.24
H 1.21 -0.44 2.06
C -0.43 0.01 -0.08
H -1.56 -0.85 2.19
H 0.14 -1.90 0.72
C -0.85 0.04 -2.46

C=C[C@H]1C(=O)OC[C@H]1c1cccs1, C10H10O2S:

Vibrational wavenumbers, cm⁻¹: 37, 59, 67, 87, 159, 214, 227, 236, 320, 330, 434, 518, 528, 554, 586, 605, 680, 693, 710, 735, 762, 804, 857, 868, 876, 922, 945, 955, 969, 1009, 1014, 1059, 1071, 1092, 1098, 1140, 1169, 1206, 1216, 1248, 1264, 1291, 1313, 1330, 1378, 1398, 1406, 1467, 1479, 1525, 1574, 1696, 1852, 3030, 3056, 3092, 3142, 3146, 3172, 3206, 3226, 3242, 3256
Zero-point energy: 470 kJ/mol
Entropy at 298.15 K (vibrations below 60 cm^-1 counted as 60): 450.9 J/(mol K)
Rotational constants (GHz): 1.097, 0.576, 0.481

23
C=C[C@H]1C(=O)OC[C@H]1c1cccs1
C 1.41 -0.33 0.29
H 2.10 2.35 -0.09
C 1.74 -0.26 -1.19
O 2.06 -1.14 -1.93
C 1.22 1.87 -0.52
C -3.33 0.24 0.29
H -4.33 0.06 0.64
H 0.55 2.62 -0.92
C 1.36 -2.42 1.63
C -2.89 0.33 -1.00
H -0.95 0.69 -2.01
H 2.36 -0.18 0.82
H 2.28 -2.15 2.13
S -2.06 0.48 1.41
C 0.54 0.93 0.48
H -3.53 0.21 -1.85
H -0.10 -1.93 0.21
O 1.64 1.03 -1.61
H 0.90 -3.36 1.91
H 0.63 1.31 1.50
C -1.49 0.59 -1.08
C 0.81 -1.64 0.71
C -0.90 0.70 0.15

C=C[C@H]1C(=O)OC[C@@H]1c1cccs1, C10H10O2S:

Vibrational wavenumbers, cm⁻¹: 28, 59, 85, 99, 142, 189, 213, 279, 308, 318, 423, 512, 536, 574, 606, 612, 622, 644, 711, 718, 747, 782, 844, 872, 904, 917, 930, 944, 1002, 1025, 1054, 1062, 1075, 1088, 1100, 1158, 1187, 1210, 1233, 1238, 1274, 1291, 1324, 1334, 1364, 1390, 1424, 1460, 1488, 1528, 1583, 1694, 1851, 2992, 3050, 3060, 3142, 3153, 3175, 3204, 3226, 3245, 3257
Zero-point energy: 470 kJ/mol
Entropy at 298.15 K (vibrations below 60 cm^-1 counted as 60): 450.4 J/(mol K)
Rotational constants (GHz): 1.364, 0.480, 0.423

23
C=C[C@H]1C(=O)OC[C@@H]1c1cccs1
C 1.35 -1.43 1.34
H -1.08 -0.26 -4.26
C 2.39 -0.91 0.69
C 0.09 1.19 -3.08
C 0.33 1.39 -1.69
S -1.22 -0.63 -1.86
O -0.58 -1.51 3.54
H -0.64 -1.71 0.68
C -0.73 0.13 -3.31
H 0.45 1.11 0.96
H 3.38 -1.31 0.83
H 1.50 -2.25 2.03
C -0.32 0.49 -0.90
H -1.79 1.85 1.36
H 0.95 2.18 -1.29
H 0.52 1.79 -3.86
O -1.63 0.19 2.54
C -0.74 -0.83 2.58
C -1.65 0.78 1.24
C -0.06 -0.95 1.22
H 2.28 -0.10 -0.02
C -0.31 0.42 0.59
H -2.49 0.37 0.67